Calculated reaction enthalpies from bond strengths (gas phase, 298.15 K, bond dissociation enthalpies in kJ/mol, from a machine-learned potential, ±1.9 kJ/mol)

Cc1ccns1 + chlorine, ClCl -> hydrogen chloride, Cl + ClCc1ccns1: ΔH -105 kJ/mol
  broken: H-C in Cc1ccns1 372, Cl-Cl in chlorine, ClCl 242
  formed: H-Cl in hydrogen chloride, Cl 431, C-Cl in ClCc1ccns1 288